Calculated bond lengths and angles (gas phase, atoms numbered as in the SMILES, hydrogens last)

**CO[C@H]1C[C@H](C)[C@H](OC)C1**

bond: length (Å)
C1-O2: 1.408
O2-C3: 1.423
C3-C4: 1.534
C4-C5: 1.528
C5-C6: 1.516
C5-C7: 1.526
C7-O8: 1.421
O8-C9: 1.407
C7-C10: 1.531
C10-C3: 1.539
C1-H11: 1.086
C1-H12: 1.093
C1-H13: 1.095
C3-H14: 1.094
C4-H15: 1.089
C4-H16: 1.091
C5-H17: 1.094
C6-H18: 1.090
C6-H19: 1.090
C6-H20: 1.088
C7-H21: 1.096
C9-H22: 1.086
C9-H23: 1.094
C9-H24: 1.095
C10-H25: 1.088
C10-H26: 1.090

angle: value (degrees)
C1-O2-C3: 112.6
O2-C3-C4: 112.4
O2-C3-C10: 107.1
C4-C3-C10: 105.2
C3-C4-C5: 104.2
C4-C5-C6: 115.0
C4-C5-C7: 101.9
C6-C5-C7: 115.1
C5-C7-O8: 108.0
C5-C7-C10: 103.5
O8-C7-C10: 111.4
C7-O8-C9: 112.4
C7-C10-C3: 106.3

**CO[C@H]1C[C@H](C)[C@@H]1C(=O)N[C@H]1CC[C@@H]2CCC[C@@H]2C1**

bond: length (Å)
C1-O2: 1.413
O2-C3: 1.404
C3-C4: 1.542
C4-C5: 1.554
C5-C6: 1.518
C5-C7: 1.551
C7-C8: 1.507
C8=O9: 1.222
C8-N10: 1.356
N10-C11: 1.451
C11-C12: 1.521
C12-C13: 1.524
C13-C14: 1.528
C14-C15: 1.528
C15-C16: 1.542
C16-C17: 1.547
C17-C18: 1.540
C18-C19: 1.525
C7-C3: 1.529
C19-C11: 1.527
C18-C14: 1.535
C1-H20: 1.093
C1-H21: 1.094
C1-H22: 1.086
C3-H23: 1.097
C4-H24: 1.088
C4-H25: 1.090
C5-H26: 1.087
C6-H27: 1.087
C6-H28: 1.090
C6-H29: 1.091
C7-H30: 1.092
N10-H31: 1.008
C11-H32: 1.091
C12-H33: 1.091
C12-H34: 1.096
C13-H35: 1.094
C13-H36: 1.092
C14-H37: 1.094
C15-H38: 1.091
C15-H39: 1.091
C16-H40: 1.089
C16-H41: 1.088
C17-H42: 1.090
C17-H43: 1.089
C18-H44: 1.094
C19-H45: 1.092
C19-H46: 1.095

angle: value (degrees)
C1-O2-C3: 111.7
O2-C3-C4: 120.7
O2-C3-C7: 114.5
C4-C3-C7: 88.6
C3-C4-C5: 87.7
C4-C5-C6: 113.3
C4-C5-C7: 87.3
C6-C5-C7: 115.1
C5-C7-C8: 121.7
C5-C7-C3: 88.2
C8-C7-C3: 119.3
C7-C8-O9: 123.4
C7-C8-N10: 113.5
O9-C8-N10: 123.1

**CO[C@H]1C[C@@H](C)[C@H]1C(=O)N[C@H]1CC[C@H]2CCC[C@H]2C1**

bond: length (Å)
C1-O2: 1.413
O2-C3: 1.416
C3-C4: 1.546
C4-C5: 1.550
C5-C6: 1.516
C5-C7: 1.555
C7-C8: 1.512
C8=O9: 1.224
C8-N10: 1.349
N10-C11: 1.452
C11-C12: 1.521
C12-C13: 1.526
C13-C14: 1.526
C14-C15: 1.538
C15-C16: 1.547
C16-C17: 1.543
C17-C18: 1.528
C18-C19: 1.527
C7-C3: 1.547
C19-C11: 1.524
C18-C14: 1.535
C1-H20: 1.092
C1-H21: 1.086
C1-H22: 1.094
C3-H23: 1.094
C4-H24: 1.089
C4-H25: 1.090
C5-H26: 1.088
C6-H27: 1.091
C6-H28: 1.090
C6-H29: 1.089
C7-H30: 1.090
N10-H31: 1.009
C11-H32: 1.094
C12-H33: 1.092
C12-H34: 1.095
C13-H35: 1.093
C13-H36: 1.092
C14-H37: 1.094
C15-H38: 1.089
C15-H39: 1.091
C16-H40: 1.089
C16-H41: 1.089
C17-H42: 1.090
C17-H43: 1.091
C18-H44: 1.093
C19-H45: 1.091
C19-H46: 1.095

angle: value (degrees)
C1-O2-C3: 111.7
O2-C3-C4: 113.5
O2-C3-C7: 113.0
C4-C3-C7: 88.3
C3-C4-C5: 89.8
C4-C5-C6: 113.8
C4-C5-C7: 87.9
C6-C5-C7: 114.3
C5-C7-C8: 117.5
C5-C7-C3: 89.6
C8-C7-C3: 125.9
C7-C8-O9: 119.5
C7-C8-N10: 117.3
O9-C8-N10: 123.2

**CO[C@H]1C[C@@H](C)[C@H]1C(=O)N[C@H]1CC[C@@H]2CCC[C@H]2C1**

bond: length (Å)
C1-O2: 1.413
O2-C3: 1.409
C3-C4: 1.537
C4-C5: 1.546
C5-C6: 1.512
C5-C7: 1.568
C7-C8: 1.516
C8=O9: 1.224
C8-N10: 1.351
N10-C11: 1.453
C11-C12: 1.530
C12-C13: 1.529
C13-C14: 1.517
C14-C15: 1.525
C15-C16: 1.550
C16-C17: 1.549
C17-C18: 1.524
C18-C19: 1.516
C7-C3: 1.542
C19-C11: 1.526
C18-C14: 1.526
C1-H20: 1.093
C1-H21: 1.093
C1-H22: 1.086
C3-H23: 1.096
C4-H24: 1.091
C4-H25: 1.088
C5-H26: 1.090
C6-H27: 1.090
C6-H28: 1.091
C6-H29: 1.088
C7-H30: 1.087
N10-H31: 1.009
C11-H32: 1.094
C12-H33: 1.090
C12-H34: 1.095
C13-H35: 1.094
C13-H36: 1.092
C14-H37: 1.099
C15-H38: 1.089
C15-H39: 1.092
C16-H40: 1.089
C16-H41: 1.089
C17-H42: 1.093
C17-H43: 1.089
C18-H44: 1.098
C19-H45: 1.093
C19-H46: 1.096

angle: value (degrees)
C1-O2-C3: 111.3
O2-C3-C4: 119.4
O2-C3-C7: 117.8
C4-C3-C7: 90.0
C3-C4-C5: 87.6
C4-C5-C6: 118.0
C4-C5-C7: 88.7
C6-C5-C7: 119.7
C5-C7-C8: 111.6
C5-C7-C3: 86.5
C8-C7-C3: 121.2
C7-C8-O9: 119.1
C7-C8-N10: 118.0
O9-C8-N10: 122.8

**CO[C@H]1C[C@H](C)[C@H]2C[C@H](C(C)C)C[C@@H]21**

bond: length (Å)
C1-O2: 1.409
O2-C3: 1.413
C3-C4: 1.549
C4-C5: 1.552
C5-C6: 1.518
C5-C7: 1.520
C7-C8: 1.521
C8-C9: 1.565
C9-C10: 1.529
C10-C11: 1.525
C10-C12: 1.525
C9-C13: 1.555
C13-C14: 1.519
C14-C3: 1.524
C14-C7: 1.518
C1-H15: 1.087
C1-H16: 1.093
C1-H17: 1.095
C3-H18: 1.100
C4-H19: 1.089
C4-H20: 1.091
C5-H21: 1.095
C6-H22: 1.090
C6-H23: 1.092
C6-H24: 1.090
C7-H25: 1.101
C8-H26: 1.090
C8-H27: 1.092
C9-H28: 1.095
C10-H29: 1.097
C11-H30: 1.090
C11-H31: 1.092
C11-H32: 1.089
C12-H33: 1.092
C12-H34: 1.090
C12-H35: 1.089
C13-H36: 1.089
C13-H37: 1.095
C14-H38: 1.098

angle: value (degrees)
C1-O2-C3: 112.3
O2-C3-C4: 108.7
O2-C3-C14: 116.0
C4-C3-C14: 103.3
C3-C4-C5: 107.5
C4-C5-C6: 113.6
C4-C5-C7: 101.3
C6-C5-C7: 115.4
C5-C7-C8: 125.7
C5-C7-C14: 103.3
C8-C7-C14: 103.6
C7-C8-C9: 104.0
C8-C9-C10: 113.9
C8-C9-C13: 105.7